## Conformers, computed (gas phase, atoms numbered as in the SMILES, hydrogens last, ±0.004 eV)

### C=C(C)[C@@H]1CCC=C1N(C)C

conformer: shape, ΔE (eV)
1: C1-C2-C4-C5 -115°; C7-C8-N9-C10 9°, 0.000
2: C1-C2-C4-C5 -108°; C7-C8-N9-C10 134°, 0.016
3: C1-C2-C4-C5 92°; C7-C8-N9-C10 -8°, 0.040
4: C1-C2-C4-C5 11°; C7-C8-N9-C10 135°, 0.103

### C=C(C)[C@@H]1CCC=C1SC

1: C1-C2-C4-C5 -120°; C7-C8-S9-C10 2°, 0.000
2: C1-C2-C4-C5 -116°; C7-C8-S9-C10 149°, 0.044
3: C1-C2-C4-C5 -119°; C7-C8-S9-C10 -114°, 0.120
4: C1-C2-C4-C5 92°; C7-C8-S9-C10 143°, 0.132
5: C1-C2-C4-C5 23°; C7-C8-S9-C10 135°, 0.149

### C=C(C)[C@@H]1CCC=C1c1ccc(N)cc1

1: C1-C2-C4-C5 -106°; C7-C8-C9-C10 152°; C11-C12-N13-H29 -27°, 0.000
2: C1-C2-C4-C5 97°; C7-C8-C9-C10 12°; C11-C12-N13-H29 -28°, 0.005
3: C1-C2-C4-C5 -116°; C7-C8-C9-C10 163°; C11-C12-N13-H29 -156°, 0.010
4: C1-C2-C4-C5 98°; C7-C8-C9-C10 151°; C11-C12-N13-H29 -27°, 0.061
5: C1-C2-C4-C5 14°; C7-C8-C9-C10 143°; C11-C12-N13-H29 -156°, 0.102

### C=CC1=CCC[C@@H]1C1CC1

1: C1-C2-C3-C4 -178°; C6-C7-C8-C9 74°, 0.000
2: C1-C2-C3-C4 -176°; C6-C7-C8-C9 -71°, 0.002
3: C1-C2-C3-C4 35°; C6-C7-C8-C9 152°, 0.074
4: C1-C2-C3-C4 -161°; C6-C7-C8-C9 -49°, 0.078
5: C1-C2-C3-C4 29°; C6-C7-C8-C9 -152°, 0.109